# Calculated conformers of NS(=O)(=O)c1cc(C=O)ccn1 (gas phase, atoms numbered as in the SMILES, hydrogens last, ±0.4 kJ/mol)

conformer: shape | relative energy (kJ/mol)
1: H13-N1-S2-O3 43°; N1-S2-C5-C6 141°; C6-C7-C8-O9 -179° | 0.00
2: H13-N1-S2-O3 123°; N1-S2-C5-C6 124°; C6-C7-C8-O9 -179° | 4.72
3: H13-N1-S2-O3 -122°; N1-S2-C5-C6 -124°; C6-C7-C8-O9 1° | 7.34

18
NS(=O)(=O)c1cc(C=O)ccn1 conformer 1, 0.00 kJ/mol
N 1.916 -2.083 -1.720
S 1.563 -0.499 -1.775
O 2.710 0.209 -1.311
O 0.979 -0.243 -3.045
C 0.279 -0.243 -0.562
C 0.295 0.904 0.220
C -0.764 1.088 1.100
C -0.809 2.296 1.967
O -1.693 2.509 2.761
C -1.769 0.127 1.161
C -1.672 -0.986 0.338
N -0.663 -1.177 -0.519
H 2.402 -2.349 -0.876
H 1.114 -2.664 -1.921
H 1.109 1.612 0.139
H 0.029 3.000 1.838
H -2.597 0.256 1.842
H -2.427 -1.759 0.361

18
NS(=O)(=O)c1cc(C=O)ccn1 conformer 2, 4.72 kJ/mol
N 2.082 2.377 -0.119
S 1.309 1.502 -1.256
O 2.270 0.873 -2.096
O 0.261 2.318 -1.779
C 0.528 0.218 -0.302
C -0.844 0.037 -0.398
C -1.399 -1.010 0.331
C -2.864 -1.260 0.274
O -3.410 -2.141 0.892
C -0.567 -1.806 1.109
C 0.793 -1.523 1.130
N 1.344 -0.526 0.433
H 1.804 3.346 -0.132
H 3.077 2.219 -0.102
H -1.441 0.693 -1.016
H -3.433 -0.578 -0.379
H -0.982 -2.622 1.683
H 1.472 -2.116 1.727

18
NS(=O)(=O)c1cc(C=O)ccn1 conformer 3, 7.34 kJ/mol
N 0.130 1.591 2.722
S 1.138 0.534 1.996
O 2.400 1.158 1.784
O 1.013 -0.710 2.684
C 0.389 0.325 0.395
C 0.054 -0.942 -0.045
C -0.485 -1.041 -1.328
C -0.875 -2.361 -1.890
O -0.767 -3.400 -1.287
C -0.659 0.113 -2.077
C -0.289 1.337 -1.521
N 0.232 1.449 -0.303
H -0.209 1.239 3.605
H 0.496 2.529 2.755
H 0.201 -1.815 0.573
H -1.280 -2.333 -2.916
H -1.077 0.069 -3.074
H -0.414 2.257 -2.074